## Conformers, calculated (isolated molecules, atoms numbered as in the SMILES, hydrogens last, ±0.4 kJ/mol)

### C#C[C@@]1(OC)C[C@@H](S(=O)(=O)[C@@H]2CC[C@H]3CCC[C@H]32)N[C@H]1C=O

conformer  shape                                                                                                          energy above the lowest (kJ/mol)
1          C2-C3-O4-C5 55°; C6-C7-S8-O9 65°; C7-S8-C11-C12 179°; N19-C20-C21-O22 8°; hydrogen bond N19-H···O22 2.17 Å     0.00
2          C2-C3-O4-C5 54°; C6-C7-S8-O9 73°; C7-S8-C11-C12 -68°; N19-C20-C21-O22 6°; hydrogen bond N19-H···O22 2.16 Å     2.88
3          C2-C3-O4-C5 -51°; C6-C7-S8-O9 -60°; C7-S8-C11-C12 -170°; N19-C20-C21-O22 7°; hydrogen bond N19-H···O22 2.16 Å  5.32
4          C2-C3-O4-C5 58°; C6-C7-S8-O9 -49°; C7-S8-C11-C12 -65°; N19-C20-C21-O22 4°                                      9.69
5          C2-C3-O4-C5 -51°; C6-C7-S8-O9 71°; C7-S8-C11-C12 52°; N19-C20-C21-O22 7°; hydrogen bond N19-H···O22 2.15 Å     9.87

### N=C(N)Cc1cccs1

conformer  shape                                                    energy above the lowest (kJ/mol)
1          N1-C2-N3-H11 -14°; N1-C2-C4-C5 133°; C2-C4-C5-C6 107°    0.00
2          N1-C2-N3-H11 151°; N1-C2-C4-C5 -8°; C2-C4-C5-C6 94°      1.56
3          N1-C2-N3-H11 156°; N1-C2-C4-C5 -132°; C2-C4-C5-C6 -109°  2.95
4          N1-C2-N3-H11 18°; N1-C2-C4-C5 -125°; C2-C4-C5-C6 74°     4.82

17
N=C(N)Cc1cccs1 conformer 1, 0.00 kJ/mol
N 2.042 -2.360 -0.483
C 1.579 -1.190 -0.271
N 2.036 -0.449 0.794
C 0.591 -0.457 -1.159
C -0.536 0.178 -0.405
C -0.736 1.507 -0.152
C -1.889 1.757 0.644
C -2.541 0.607 0.984
S -1.760 -0.775 0.341
H 1.653 -2.743 -1.338
H 2.556 -0.984 1.470
H 1.391 0.217 1.182
H 0.216 -1.156 -1.905
H 1.130 0.334 -1.685
H -0.080 2.277 -0.531
H -2.217 2.739 0.946
H -3.437 0.499 1.569

17
N=C(N)Cc1cccs1 conformer 2, 1.56 kJ/mol
N -1.420 0.202 1.688
C -1.450 -0.785 0.885
N -2.367 -1.800 1.074
C -0.497 -1.051 -0.269
C 0.445 0.069 -0.559
C 1.722 0.234 -0.098
C 2.323 1.443 -0.542
C 1.487 2.178 -1.332
S -0.026 1.405 -1.534
H -0.646 0.818 1.455
H -2.673 -2.294 0.254
H -3.103 -1.566 1.719
H -1.086 -1.294 -1.158
H 0.077 -1.946 -0.025
H 2.211 -0.490 0.537
H 3.326 1.750 -0.289
H 1.679 3.126 -1.805

17
N=C(N)Cc1cccs1 conformer 3, 2.95 kJ/mol
N -0.056 0.267 3.089
C -0.489 0.262 1.888
N -1.260 1.234 1.282
C -0.230 -0.952 1.026
C 0.317 -0.616 -0.327
C -0.311 -0.709 -1.539
C 0.500 -0.272 -2.624
C 1.730 0.151 -2.211
S 1.907 0.019 -0.513
H -0.317 1.129 3.568
H -1.203 1.276 0.278
H -1.269 2.136 1.728
H -1.173 -1.483 0.887
H 0.443 -1.599 1.583
H -1.316 -1.091 -1.647
H 0.187 -0.277 -3.656
H 2.541 0.526 -2.813

17
N=C(N)Cc1cccs1 conformer 4, 4.82 kJ/mol
N 0.638 2.727 0.924
C 0.969 1.536 0.607
N 1.685 0.645 1.383
C 0.634 1.035 -0.778
C -0.158 -0.239 -0.759
C -1.479 -0.402 -0.444
C -1.895 -1.761 -0.474
C -0.880 -2.612 -0.806
S 0.577 -1.759 -1.091
H 0.935 2.948 1.874
H 1.724 0.848 2.367
H 1.553 -0.331 1.176
H 0.071 1.822 -1.272
H 1.565 0.887 -1.329
H -2.125 0.428 -0.199
H -2.900 -2.092 -0.264
H -0.914 -3.682 -0.912

### CN(CCC#N)C(=O)CCCO

conformer  shape                                                                                                                          energy above the lowest (kJ/mol)
1          C1-N2-C3-C4 -103°; N2-C3-C4-C5 55°; C1-N2-C7-O8 176°; N2-C7-C9-C10 85°; C7-C9-C10-C11 47°; hydrogen bond O12-H···O8 2.07 Å     0.00
2          C1-N2-C3-C4 105°; N2-C3-C4-C5 -59°; C1-N2-C7-O8 180°; N2-C7-C9-C10 -179°; C7-C9-C10-C11 -70°; hydrogen bond O12-H···O8 1.84 Å  4.38
3          C1-N2-C3-C4 63°; N2-C3-C4-C5 47°; C1-N2-C7-O8 -177°; N2-C7-C9-C10 -156°; C7-C9-C10-C11 62°; hydrogen bond O12-H···N6 2.15 Å    5.45
4          C1-N2-C3-C4 89°; N2-C3-C4-C5 -176°; C1-N2-C7-O8 -173°; N2-C7-C9-C10 -174°; C7-C9-C10-C11 81°; hydrogen bond O12-H···O8 2.02 Å  7.68
5          C1-N2-C3-C4 105°; N2-C3-C4-C5 -60°; C1-N2-C7-O8 -180°; N2-C7-C9-C10 169°; C7-C9-C10-C11 -72°                                   8.56

### C[P@@](COCC/C=N\O)c1ncccn1

conformer  shape                                                                                     energy above the lowest (kJ/mol)
1          C1-P2-C3-O4 44°; P2-C3-O4-C5 158°; C3-O4-C5-C6 -84°; O4-C5-C6-C7 -61°; C5-C6-C7-N8 -174°  0.00
2          C1-P2-C3-O4 51°; P2-C3-O4-C5 160°; C3-O4-C5-C6 -167°; O4-C5-C6-C7 62°; C5-C6-C7-N8 89°    0.13
3          C1-P2-C3-O4 45°; P2-C3-O4-C5 163°; C3-O4-C5-C6 -84°; O4-C5-C6-C7 176°; C5-C6-C7-N8 -81°   7.74
4          C1-P2-C3-O4 45°; P2-C3-O4-C5 163°; C3-O4-C5-C6 -84°; O4-C5-C6-C7 176°; C5-C6-C7-N8 81°    8.79
5          C1-P2-C3-O4 -69°; P2-C3-O4-C5 -177°; C3-O4-C5-C6 -176°; O4-C5-C6-C7 63°; C5-C6-C7-N8 82°  11.02

### C#Cc1ccc(-c2ccc(OC)cc2)s1

conformer  shape                                energy above the lowest (kJ/mol)
1          C5-C6-C7-C8 152°; C9-C10-O11-C12 0°  0.00
2          C5-C6-C7-C8 30°; C9-C10-O11-C12 -1°  0.37

### Nc1[nH]ncc1CCCc1nnoc1Br

conformer  shape                                                                                                                        energy above the lowest (kJ/mol)
1          H16-N1-C2-N3 -150°; C5-C6-C7-C8 72°; C6-C7-C8-C9 65°; C7-C8-C9-C10 70°; C8-C9-C10-N11 -86°; hydrogen bond N1-H···N11 2.17 Å  0.00
2          H16-N1-C2-N3 -90°; C5-C6-C7-C8 110°; C6-C7-C8-C9 -55°; C7-C8-C9-C10 78°; C8-C9-C10-N11 48°                                   0.92
3          H16-N1-C2-N3 -178°; C5-C6-C7-C8 62°; C6-C7-C8-C9 48°; C7-C8-C9-C10 51°; C8-C9-C10-N11 45°                                    2.14
4          H16-N1-C2-N3 101°; C5-C6-C7-C8 -60°; C6-C7-C8-C9 -73°; C7-C8-C9-C10 63°; C8-C9-C10-N11 -113°                                 2.46
5          H16-N1-C2-N3 178°; C5-C6-C7-C8 108°; C6-C7-C8-C9 -57°; C7-C8-C9-C10 -60°; C8-C9-C10-N11 -48°                                 7.80